Proton affinities of CSCSSCN (calculated, isolated molecules, 298.15 K, from a machine-learned potential, ±0.019 eV):

| ion formed | atom | proton affinity (eV) |
| --- | --- | --- |
| CSCSSC[NH3+] | N | 9.675 |
| C[SH+]CSSCN | S | 8.879 |
| CSCS[SH+]CN | S | 8.665 |